**Proton affinities of CC(C)CNC(=O)C(N)F, calculated (gas phase, 298.15 K, ±2 kJ/mol)**

ion formed: atom; proton affinity (kJ/mol)
- CC(C)CNC(=[OH+])C(N)F: O; 906.8
- CC(C)CNC(=O)C([NH3+])F: N; 883.2